**Computed tautomers (gas phase, 298.15 K, ±0.5 kcal/mol)**

{"tautomer_a": "C#CCOC(=N)CC(=O)OC", "tautomer_b": "C#CCOC(=N)C=C(O)OC", "delta_h_a_to_b_kcal_per_mol": 12.3, "delta_g_a_to_b_kcal_per_mol": 13.3, "b_at_equilibrium": "<1"}
{"tautomer_a": "C#CCOC(=N)CC(=O)OC", "tautomer_b": "C#CCOC(N)=CC(=O)OC", "delta_h_a_to_b_kcal_per_mol": -0.5, "delta_g_a_to_b_kcal_per_mol": 0.1, "b_at_equilibrium": 47}